**Computed enthalpies of isomers of C11H13FO2 (isolated molecules, 298.15 K, ±0.2 kcal/mol)**

isomer                       enthalpy above the lowest of these (kcal/mol)
C=C[C@@H](CF)OC/C=C/c1ccco1  0.0
C=C[C@@H](CF)OC/C=C\c1ccco1  2.1